**Calculated bond lengths and angles of COC/C=C/C=C\C=C\C(N)=O (gas phase, atoms numbered as in the SMILES, hydrogens last)**

{"bond": "C1-O2", "length_angstrom": 1.409}
{"bond": "O2-C3", "length_angstrom": 1.413}
{"bond": "C3-C4", "length_angstrom": 1.489}
{"bond": "C4=C5", "length_angstrom": 1.340}
{"bond": "C5-C6", "length_angstrom": 1.449}
{"bond": "C6=C7", "length_angstrom": 1.351}
{"bond": "C7-C8", "length_angstrom": 1.444}
{"bond": "C8=C9", "length_angstrom": 1.342}
{"bond": "C9-C10", "length_angstrom": 1.483}
{"bond": "C10-N11", "length_angstrom": 1.364}
{"bond": "C10=O12", "length_angstrom": 1.218}
{"bond": "C1-H13", "length_angstrom": 1.095}
{"bond": "C1-H14", "length_angstrom": 1.086}
{"bond": "C1-H15", "length_angstrom": 1.094}
{"bond": "C3-H16", "length_angstrom": 1.096}
{"bond": "C3-H17", "length_angstrom": 1.099}
{"bond": "C4-H18", "length_angstrom": 1.085}
{"bond": "C5-H19", "length_angstrom": 1.083}
{"bond": "C6-H20", "length_angstrom": 1.084}
{"bond": "C7-H21", "length_angstrom": 1.083}
{"bond": "C8-H22", "length_angstrom": 1.083}
{"bond": "C9-H23", "length_angstrom": 1.084}
{"bond": "N11-H24", "length_angstrom": 1.001}
{"bond": "N11-H25", "length_angstrom": 1.003}

{"angle": "C1-O2-C3", "value_degrees": 111.3}
{"angle": "O2-C3-C4", "value_degrees": 108.6}
{"angle": "C3-C4-C5", "value_degrees": 123.8}
{"angle": "C4-C5-C6", "value_degrees": 122.5}
{"angle": "C5-C6-C7", "value_degrees": 126.3}
{"angle": "C6-C7-C8", "value_degrees": 125.4}
{"angle": "C7-C8-C9", "value_degrees": 123.5}
{"angle": "C8-C9-C10", "value_degrees": 120.2}
{"angle": "C9-C10-N11", "value_degrees": 114.6}
{"angle": "C9-C10-O12", "value_degrees": 123.3}
{"angle": "N11-C10-O12", "value_degrees": 122.1}